**Bond dissociation enthalpy by substituent, computed (gas phase, 298.15 K, from a machine-learned potential, ±0.5 kcal/mol)**

| substituent | molecule | product | bond dissociation enthalpy (kcal/mol) |
| --- | --- | --- | --- |
| isopropyl | CC(C)N1CCN(c2ccccc2)CC1 | CC(C)N1C[CH]N(c2ccccc2)CC1 + [H] | 85.3 |
| amino | NN1CCN(c2ccccc2)CC1 | NN1C[CH]N(c2ccccc2)CC1 + [H] | 89.3 |
| carboxy | O=C(O)N1CCN(c2ccccc2)CC1 | O=C(O)N1C[CH]N(c2ccccc2)CC1 + [H] | 89.3 |
| phenyl | c1ccc(N2CCN(c3ccccc3)CC2)cc1 | [CH]1CN(c2ccccc2)CCN1c1ccccc1 + [H] | 89.3 |
| vinyl | C=CN1CCN(c2ccccc2)CC1 | C=CN1C[CH]N(c2ccccc2)CC1 + [H] | 89.5 |
| bromo | BrN1CCN(c2ccccc2)CC1 | BrN1C[CH]N(c2ccccc2)CC1 + [H] | 91.0 |
| chloro | ClN1CCN(c2ccccc2)CC1 | ClN1C[CH]N(c2ccccc2)CC1 + [H] | 91.1 |
| H | c1ccc(N2CCNCC2)cc1 | [CH]1CNCCN1c1ccccc1 + [H] | 91.2 |
| fluoro | FN1CCN(c2ccccc2)CC1 | FN1C[CH]N(c2ccccc2)CC1 + [H] | 91.2 |
| carbamoyl | NC(=O)N1CCN(c2ccccc2)CC1 | NC(=O)N1C[CH]N(c2ccccc2)CC1 + [H] | 91.2 |
| methoxy | CON1CCN(c2ccccc2)CC1 | CON1C[CH]N(c2ccccc2)CC1 + [H] | 91.3 |
| acetoxy | CC(=O)ON1CCN(c2ccccc2)CC1 | CC(=O)ON1C[CH]N(c2ccccc2)CC1 + [H] | 91.3 |
| acetyl | CC(=O)N1CCN(c2ccccc2)CC1 | CC(=O)N1C[CH]N(c2ccccc2)CC1 + [H] | 91.3 |
| acetamido | CC(=O)NN1CCN(c2ccccc2)CC1 | CC(=O)NN1C[CH]N(c2ccccc2)CC1 + [H] | 91.3 |
| mercapto | SN1CCN(c2ccccc2)CC1 | SN1C[CH]N(c2ccccc2)CC1 + [H] | 91.4 |
| hydroxy | ON1CCN(c2ccccc2)CC1 | ON1C[CH]N(c2ccccc2)CC1 + [H] | 91.4 |
| methyl | CN1CCN(c2ccccc2)CC1 | CN1C[CH]N(c2ccccc2)CC1 + [H] | 91.5 |
| hydroxymethyl | OCN1CCN(c2ccccc2)CC1 | OCN1C[CH]N(c2ccccc2)CC1 + [H] | 91.5 |
| formyl | O=CN1CCN(c2ccccc2)CC1 | O=CN1C[CH]N(c2ccccc2)CC1 + [H] | 91.6 |
| dimethylamino | CN(C)N1CCN(c2ccccc2)CC1 | CN(C)N1C[CH]N(c2ccccc2)CC1 + [H] | 91.7 |
| methylthio | CSN1CCN(c2ccccc2)CC1 | CSN1C[CH]N(c2ccccc2)CC1 + [H] | 91.8 |
| cyano | N#CN1CCN(c2ccccc2)CC1 | N#CN1C[CH]N(c2ccccc2)CC1 + [H] | 91.8 |
| methoxycarbonyl | COC(=O)N1CCN(c2ccccc2)CC1 | COC(=O)N1C[CH]N(c2ccccc2)CC1 + [H] | 92.0 |
| nitro | O=[N+]([O-])N1CCN(c2ccccc2)CC1 | O=[N+]([O-])N1C[CH]N(c2ccccc2)CC1 + [H] | 92.0 |
| cyclopropyl | c1ccc(N2CCN(C3CC3)CC2)cc1 | [CH]1CN(C2CC2)CCN1c1ccccc1 + [H] | 92.8 |
| tert-butyl | CC(C)(C)N1CCN(c2ccccc2)CC1 | CC(C)(C)N1C[CH]N(c2ccccc2)CC1 + [H] | 92.8 |
| trifluoromethyl | FC(F)(F)N1CCN(c2ccccc2)CC1 | FC(F)(F)N1C[CH]N(c2ccccc2)CC1 + [H] | 93.1 |
| aminomethyl | NCN1CCN(c2ccccc2)CC1 | NCN1C[CH]N(c2ccccc2)CC1 + [H] | 93.3 |
| methylsulfonyl | CS(=O)(=O)N1CCN(c2ccccc2)CC1 | CS(=O)(=O)N1C[CH]N(c2ccccc2)CC1 + [H] | 94.2 |
| ethynyl | C#CN1CCN(c2ccccc2)CC1 | C#CN1C[CH]N(c2ccccc2)CC1 + [H] | 94.2 |
| ethyl | CCN1CCN(c2ccccc2)CC1 | CCN1C[CH]N(c2ccccc2)CC1 + [H] | 94.4 |

| substituent | molecule | product | bond dissociation enthalpy (kcal/mol) |
| --- | --- | --- | --- |
| vinyl | C=CCC(=O)CCO | [CH2]C=C + O=[C]CCO | 69.9 |
| 4-nitrophenyl | O=C(CCO)Cc1ccc([N+](=O)[O-])cc1 | O=[C]CCO + [CH2]c1ccc([N+](=O)[O-])cc1 | 71.4 |
| ethynyl | C#CCC(=O)CCO | C#C[CH2] + O=[C]CCO | 72.6 |
| 4-methoxyphenyl | COc1ccc(CC(=O)CCO)cc1 | [CH2]c1ccc(OC)cc1 + O=[C]CCO | 72.7 |
| phenyl | O=C(CCO)Cc1ccccc1 | O=[C]CCO + [CH2]c1ccccc1 | 72.9 |
| formyl | O=CCC(=O)CCO | [CH2]C=O + O=[C]CCO | 76.1 |
| mercapto | O=C(CS)CCO | O=[C]CCO + [CH2]S | 78.1 |
| amino | NCC(=O)CCO | [CH2]N + O=[C]CCO | 78.2 |
| acetyl | CC(=O)CC(=O)CCO | [CH2]C(C)=O + O=[C]CCO | 78.3 |
| carboxy | O=C(O)CC(=O)CCO | [CH2]C(=O)O + O=[C]CCO | 79.1 |
| acetamido | CC(=O)NCC(=O)CCO | [CH2]NC(C)=O + O=[C]CCO | 79.5 |
| methoxycarbonyl | COC(=O)CC(=O)CCO | [CH2]C(=O)OC + O=[C]CCO | 79.5 |
| methoxy | COCC(=O)CCO | [CH2]OC + O=[C]CCO | 80.2 |
| chloro | O=C(CCl)CCO | O=[C]CCO + [CH2]Cl | 80.6 |
| nitro | O=C(CCO)C[N+](=O)[O-] | O=[C]CCO + [CH2][N+](=O)[O-] | 80.8 |
| phenoxy | O=C(CCO)COc1ccccc1 | O=[C]CCO + [CH2]Oc1ccccc1 | 81.4 |
| cyclopropyl | O=C(CCO)CC1CC1 | O=[C]CCO + [CH2]C1CC1 | 81.8 |
| bromo | O=C(CBr)CCO | O=[C]CCO + [CH2]Br | 82.0 |
| carbamoyl | NC(=O)CC(=O)CCO | [CH2]C(N)=O + O=[C]CCO | 82.4 |
| hydroxy | O=C(CO)CCO | O=[C]CCO + [CH2]O | 83.1 |
| dihydroxyboryl | O=C(CCO)CB(O)O | O=[C]CCO + [CH2]B(O)O | 83.4 |
| acetoxy | CC(=O)OCC(=O)CCO | [CH2]OC(C)=O + O=[C]CCO | 84.0 |
| trifluoromethyl | O=C(CCO)CC(F)(F)F | O=[C]CCO + [CH2]C(F)(F)F | 84.2 |
| chloromethyl | O=C(CCO)CCCl | O=[C]CCO + [CH2]CCl | 84.2 |
| silyl | O=C(C[SiH3])CCO | O=[C]CCO + [CH2][SiH3] | 84.2 |
| tert-butyl | CC(C)(C)CC(=O)CCO | [CH2]C(C)(C)C + O=[C]CCO | 84.6 |
| methyl | CCC(=O)CCO | [CH2]C + O=[C]CCO | 85.0 |
| hydroxymethyl | O=C(CCO)CCO | O=[C]CCO + [CH2]CO | 85.1 |
| ethyl | CCCC(=O)CCO | [CH2]CC + O=[C]CCO | 85.1 |
| isopropyl | CC(C)CC(=O)CCO | [CH2]C(C)C + O=[C]CCO | 85.3 |
| allyl | C=CCCC(=O)CCO | [CH2]CC=C + O=[C]CCO | 85.4 |
| carboxymethyl | O=C(O)CCC(=O)CCO | [CH2]CC(=O)O + O=[C]CCO | 85.5 |
| H | CC(=O)CCO | [CH3] + O=[C]CCO | 85.7 |
| methylsulfinyl | CS(=O)CC(=O)CCO | [CH2]S(C)=O + O=[C]CCO | 85.7 |
| benzyl | O=C(CCO)CCc1ccccc1 | O=[C]CCO + [CH2]Cc1ccccc1 | 85.9 |
| propargyl | C#CCCC(=O)CCO | C#CC[CH2] + O=[C]CCO | 86.0 |
| dimethoxyphosphoryloxy | COP(=O)(OC)OCC(=O)CCO | [CH2]OP(=O)(OC)OC + O=[C]CCO | 86.0 |
| methoxymethyl | COCCC(=O)CCO | [CH2]COC + O=[C]CCO | 86.0 |
| aminomethyl | NCCC(=O)CCO | [CH2]CN + O=[C]CCO | 86.7 |
| dimethylphosphoryl | CP(C)(=O)CC(=O)CCO | [CH2]P(C)(C)=O + O=[C]CCO | 89.1 |

| substituent | molecule | product | bond dissociation enthalpy (kcal/mol) |
| --- | --- | --- | --- |
| isopropenyl | C=C(C)c1ccc(C(=O)O)s1 | C=C(C)c1[c]cc(C(=O)O)s1 + [H] | 114.6 |
| phenyl | O=C(O)c1ccc(-c2ccccc2)s1 | O=C(O)c1c[c]c(-c2ccccc2)s1 + [H] | 115.4 |
| cyclopropyl | O=C(O)c1ccc(C2CC2)s1 | O=C(O)c1c[c]c(C2CC2)s1 + [H] | 115.5 |
| H | 2-carboxythiophene (O=C(O)c1cccs1) | O=C(O)c1c[c]cs1 + [H] | 115.9 |
| vinyl | C=Cc1ccc(C(=O)O)s1 | C=Cc1[c]cc(C(=O)O)s1 + [H] | 116.0 |
| chloromethyl | O=C(O)c1ccc(CCl)s1 | O=C(O)c1c[c]c(CCl)s1 + [H] | 116.1 |
| acetamido | CC(=O)Nc1ccc(C(=O)O)s1 | CC(=O)Nc1[c]cc(C(=O)O)s1 + [H] | 116.5 |
| amino | Nc1ccc(C(=O)O)s1 | Nc1[c]cc(C(=O)O)s1 + [H] | 116.5 |
| methylthio | CSc1ccc(C(=O)O)s1 | CSc1[c]cc(C(=O)O)s1 + [H] | 116.5 |
| carboxy | O=C(O)c1ccc(C(=O)O)s1 | O=C(O)c1[c]cc(C(=O)O)s1 + [H] | 117.2 |
| methoxycarbonyl | COC(=O)c1ccc(C(=O)O)s1 | COC(=O)c1[c]cc(C(=O)O)s1 + [H] | 117.3 |
| cyano | N#Cc1ccc(C(=O)O)s1 | N#Cc1[c]cc(C(=O)O)s1 + [H] | 117.5 |